Geometry (calculated, gas phase, Å, at the energy minimum)

46
C18H24N4
H 3.869 -0.691 -3.016
H 0.022 -0.430 -1.466
C 0.184 -0.705 1.700
C 1.339 -1.567 -0.399
C 0.247 -1.796 0.637
C -0.950 -0.924 2.694
C 1.785 -0.473 -2.513
C 2.713 -1.279 0.223
H 3.713 0.359 -0.765
H -0.707 -1.890 0.114
H 1.279 -1.062 -3.287
H -3.106 4.196 -3.182
N -2.840 2.147 -3.075
C 2.622 -0.284 1.381
N 1.014 -0.434 -1.262
H 2.398 0.700 0.961
H 1.751 -1.589 2.873
H 0.436 -2.753 1.136
H -0.938 -0.115 3.428
C -2.889 2.483 1.124
H -3.100 -0.997 2.832
C -2.722 1.189 -0.873
C -3.000 3.368 -2.496
H 0.021 0.254 1.194
C 1.539 -0.627 2.394
H -3.018 3.424 1.648
C 3.664 -0.728 -0.861
C -2.342 -0.979 2.048
H 1.881 0.547 -2.889
N -2.568 0.064 -0.124
N -2.739 1.406 1.848
H 1.414 -2.494 -0.988
H -2.586 0.131 -2.750
C -3.031 3.571 -1.140
H 3.146 -2.152 -2.385
C 3.176 -1.068 -2.264
C -2.886 2.454 -0.293
H 1.514 0.125 3.186
H 3.103 -2.229 0.605
H -3.161 4.563 -0.729
H 4.676 -1.104 -0.706
C -2.709 1.104 -2.289
C -2.578 0.218 1.180
H 3.599 -0.210 1.864
H -0.784 -1.857 3.241
H -2.455 -1.872 1.439

Structure: c1cc2cnc(CC[C@H]3CC[C@@H]4CCCN[C@@H]4C3)nc2cn1